Computed positions (Å) and forces (eV/Å, ±0.009), one bond to hydrogen stretched or pressed. Atoms in the order of the SMILES, hydrogens last

molecule                      bond     relaxed length (Å)  length (Å)  force on H, away from its neighbour (eV/Å)  energy above the relaxed shape (eV)
N#CCCNC(=O)CCc1ccccc1         C4–H19   1.087               1.414       -4.480                                      0.991
CC(C)(C)c1ccc([Si](C)(C)C)s1  C10–H25  1.090               1.309       -3.948                                      0.529
CS[C@H]1C[C@H]1CC#N           C4–H13   1.081               1.189       -2.754                                      0.165

N#CCCNC(=O)CCc1ccccc1

atom  x (Å)   y (Å)   z (Å)   Fx (eV/Å)  Fy (eV/Å)  Fz (eV/Å)
N1    -1.034  0.333   3.171   0.009      -0.013     0.003
C2    -0.379  -0.602  2.985   0.018      0.065      -0.050
C3    0.470   -1.761  2.717   0.209      -0.326     -0.102
C4    1.536   -1.454  1.660   1.980      -2.863     -0.551
N5    0.977   -1.113  0.372   0.196      -0.300     0.350
C6    0.376   -2.067  -0.387  -0.098     -0.152     -0.043
O7    0.315   -3.229  -0.012  -0.016     0.074      -0.059
C8    -0.182  -1.617  -1.722  0.003      -0.031     0.004
C9    -1.303  -0.568  -1.639  -0.004     0.016      0.002
C10   -0.832  0.807   -1.238  0.012      -0.013     -0.019
C11   0.026   1.530   -2.072  -0.025     0.008      0.034
C12   0.498   2.781   -1.692  0.015      -0.003     -0.024
C13   0.125   3.326   -0.467  -0.037     -0.039     0.023
C14   -0.730  2.617   0.369   0.018      0.018      -0.014
C15   -1.209  1.369   -0.020  0.022      0.014      -0.008
H16   -0.149  -2.585  2.366   -0.003     0.004      0.017
H17   0.948   -2.065  3.648   -0.006     -0.001     -0.011
H18   2.162   -0.626  1.986   0.154      -0.183     -0.035
H19   2.342   -2.607  1.513   -2.551     3.651      0.480
H20   0.899   -0.147  0.104   0.084      0.048      -0.010
H21   0.636   -1.227  -2.330  0.013      0.009      -0.014
H22   -0.556  -2.519  -2.202  0.007      0.015      0.013
H23   -1.769  -0.512  -2.624  -0.003     -0.001     0.004
H24   -2.071  -0.910  -0.944  0.002      -0.004     0.000
H25   0.321   1.113   -3.027  0.008      -0.003     -0.008
H26   1.157   3.329   -2.351  0.001      -0.001     0.000
H27   0.497   4.295   -0.168  0.008      0.017      0.001
H28   -1.021  3.021   1.328   -0.004     0.002      0.005
H29   -1.861  0.820   0.645   -0.010     -0.008     0.009

CC(C)(C)c1ccc([Si](C)(C)C)s1

atom  x (Å)   y (Å)   z (Å)   Fx (eV/Å)  Fy (eV/Å)  Fz (eV/Å)
C1    -0.017  3.425   -0.872  0.001      -0.021     0.023
C2    1.207   2.548   -0.586  -0.002     0.006      -0.004
C3    1.822   2.960   0.756   -0.009     -0.020     -0.014
C4    2.238   2.759   -1.692  -0.004     0.001      -0.016
C5    0.799   1.095   -0.534  -0.015     0.004      0.009
C6    1.291   0.029   -1.239  0.015      0.019      -0.004
C7    0.670   -1.203  -0.900  -0.025     -0.019     0.025
C8    -0.302  -1.093  0.066   0.023      -0.002     -0.009
Si9   -1.381  -2.433  0.778   0.074      -0.023     -0.192
C10   -3.131  -2.215  0.166   -0.093     -0.220     -3.384
C11   -0.695  -4.071  0.205   0.040      0.006      0.008
C12   -1.350  -2.317  2.640   -0.069     0.004      -0.001
S13   -0.435  0.556   0.547   0.004      -0.004     0.001
H14   0.279   4.473   -0.920  0.005      0.017      -0.003
H15   -0.767  3.319   -0.087  0.004      0.003      -0.013
H16   -0.477  3.149   -1.820  -0.006     -0.002     -0.005
H17   1.107   2.837   1.569   -0.004     0.001      -0.001
H18   2.126   4.007   0.721   0.006      0.021      0.002
H19   2.698   2.351   0.979   0.003      -0.003     0.005
H20   2.519   3.812   -1.731  0.001      -0.004     0.003
H21   1.835   2.479   -2.666  0.011      0.002      0.017
H22   3.140   2.176   -1.508  -0.003     0.003      -0.004
H23   2.074   0.119   -1.977  -0.002     -0.002     0.000
H24   0.936   -2.147  -1.356  -0.004     0.003      0.002
H25   -3.182  -2.303  -1.139  0.132      0.273      3.936
H26   -3.521  -1.235  0.448   -0.024     -0.006     -0.202
H27   -3.793  -2.974  0.585   -0.037     -0.032     -0.189
H28   -0.710  -4.148  -0.883  -0.011     0.005      0.015
H29   0.335   -4.205  0.539   -0.025     0.000      -0.003
H30   -1.287  -4.895  0.605   -0.009     -0.006     -0.002
H31   -1.712  -1.343  2.976   0.003      0.001      0.005
H32   -0.338  -2.445  3.024   0.011      -0.003     -0.012
H33   -1.985  -3.081  3.091   0.007      0.004      0.004

CS[C@H]1C[C@H]1CC#N

atom  x (Å)   y (Å)   z (Å)   Fx (eV/Å)  Fy (eV/Å)  Fz (eV/Å)
C1    1.404   -2.000  0.037   -0.007     -0.003     -0.006
S2    1.314   -0.621  -1.124  -0.011     0.005      0.004
C3    0.951   0.699   0.001   0.002      -0.007     -0.057
C4    0.339   1.949   -0.568  -0.653     -0.095     -2.458
C5    -0.464  1.089   0.362   -0.034     -0.013     -0.072
C6    -1.643  0.330   -0.195  0.005      -0.015     0.005
C7    -1.947  -0.862  0.600   -0.005     0.000      0.007
N8    -2.158  -1.802  1.239   -0.003     0.004      0.005
H9    0.457   -2.150  0.548   0.009      0.000      -0.006
H10   1.640   -2.884  -0.551  0.003      -0.004     0.003
H11   2.201   -1.833  0.758   0.004      0.002      0.003
H12   1.690   0.837   0.779   0.003      0.008      -0.009
H13   0.038   1.921   -1.718  0.706      0.070      2.661
H14   0.708   2.900   -0.215  -0.018     0.022      -0.085
H15   -0.595  1.450   1.373   -0.005     0.017      0.010
H16   -2.528  0.966   -0.218  0.000      0.005      -0.001
H17   -1.432  0.008   -1.214  0.005      0.003      -0.007